Enthalpies of isomers, calculated (isolated molecules, 298.15 K)

**C6H12O2 (±0.016 eV)**

| isomer | enthalpy above the lowest of these (eV) |
| --- | --- |
| C=CCCCCOO | 3.104 |
| OC[C@H]1CCCCO1 | 0.000 |

**C13H19N4O2P (±0.013 eV)**

| isomer | enthalpy above the lowest of these (eV) |
| --- | --- |
| CP(C)c1ccc(CO[C@H]2OCC[C@]2(C#N)NN)cn1 | 0.000 |
| CP(C)c1ccc(CO[C@H]2OCC[C@@]2(C#N)NN)cn1 | 0.012 |

**C12H21N5O3Si (±0.013 eV)**

| isomer | enthalpy above the lowest of these (eV) |
| --- | --- |
| CC(=O)NC[Si@](C)(C/N=N\[C@H]1CCOCN1)c1cnco1 | 0.310 |
| CC(=O)NC[Si@](C)(C/N=N/[C@@H]1CCOCN1)c1cnco1 | 0.000 |
| CC(=O)NC[Si@](C)(C/N=N/[C@H]1CCOCN1)c1cnco1 | 0.092 |

**C2H6OSi (±0.009 eV)**

| isomer | enthalpy above the lowest of these (eV) |
| --- | --- |
| CC(=O)[SiH3] | 0.205 |
| O/C=C/[SiH3] | 0.301 |
| C[SiH2]C=O | 0.077 |
| O=CC[SiH3] | 0.000 |
| [SiH3][C@H]1CO1 | 1.248 |

**C9H14O3 (±0.02 eV)**

| isomer | enthalpy above the lowest of these (eV) |
| --- | --- |
| C=CCC(=O)C[C@H](O)CC(C)=O | 0.146 |
| CCC(=O)/C=C/[C@H](O)CC(C)=O | 0.000 |
| C=CC[C@H](O)/C=C\C(=O)CCO | 0.941 |
| C=CCC(=O)/C=C/[C@H](O)CCO | 0.979 |
| O=C(/C=C/[C@H](O)C1CC1)CCO | 1.175 |
| CC(C)[C@H](O)/C=C\C(=O)[C@H]1CO1 | 1.435 |

**C9H12F2 (±0.009 eV)**

| isomer | enthalpy above the lowest of these (eV) |
| --- | --- |
| C=CC/C=C\[C@H]1C[C@H]1C(F)F | 0.049 |
| C=CC/C=C/[C@H]1C[C@H]1C(F)F | 0.015 |
| C=CC/C=C\[C@H]1C[C@@H]1C(F)F | 0.010 |
| C=CC/C=C/[C@H]1C[C@@H]1C(F)F | 0.000 |